## Computed reaction enthalpies from bond strengths (gas phase, 298.15 K, bond dissociation enthalpies in kJ/mol, from a machine-learned potential, ±3 kJ/mol)

CC(=O)Nc1ccc2c(O)c[nH]c2c1 + ammonia (N) → CC(=O)NN + Oc1c[nH]c2ccccc12
Broken: N-C in CC(=O)Nc1ccc2c(O)c[nH]c2c1 462, N-H in ammonia (N) 449
Formed: N-N in CC(=O)NN 321, C-H in Oc1c[nH]c2ccccc12 473
ΔH = 911 - 794 = 117 kJ/mol